## Conformers, calculated (gas phase, atoms numbered as in the SMILES, hydrogens last, from a machine-learned potential, ±0.1 kcal/mol)

### CC(C)[C@@H]1C[C@@H](P(C)C)[C@@H](/N=C/c2cnccc2P(C)C)[C@H]1F

{"conformer": "1", "shape": "C1-C2-C4-C5 59°; C5-C6-P7-C8 43°; C6-C10-N11-C12 -139°; N11-C12-C13-C14 -18°; C17-C18-P19-C20 8°", "energy_above_the_lowest_kcal_per_mol": 0.00}
{"conformer": "2", "shape": "C1-C2-C4-C5 -177°; C5-C6-P7-C8 -61°; C6-C10-N11-C12 -142°; N11-C12-C13-C14 -20°; C17-C18-P19-C20 109°", "energy_above_the_lowest_kcal_per_mol": 0.08}
{"conformer": "3", "shape": "C1-C2-C4-C5 57°; C5-C6-P7-C8 -61°; C6-C10-N11-C12 -132°; N11-C12-C13-C14 -15°; C17-C18-P19-C20 108°", "energy_above_the_lowest_kcal_per_mol": 0.09}
{"conformer": "4", "shape": "C1-C2-C4-C5 -176°; C5-C6-P7-C8 -64°; C6-C10-N11-C12 149°; N11-C12-C13-C14 -23°; C17-C18-P19-C20 110°", "energy_above_the_lowest_kcal_per_mol": 2.61}
{"conformer": "5", "shape": "C1-C2-C4-C5 -53°; C5-C6-P7-C8 -80°; C6-C10-N11-C12 143°; N11-C12-C13-C14 13°; C17-C18-P19-C20 -107°", "energy_above_the_lowest_kcal_per_mol": 4.23}

### CC(C)[C@@H]1C[C@@H](S[C@@]2(F)CCCCNC2)C[C@@H]1NO

{"conformer": "1", "shape": "C1-C2-C4-C5 -60°; C5-C6-S7-C8 -86°; C6-S7-C8-F9 -55°; C16-C17-N18-O19 57°; C17-N18-O19-H46 127°", "energy_above_the_lowest_kcal_per_mol": 0.00}
{"conformer": "2", "shape": "C1-C2-C4-C5 -61°; C5-C6-S7-C8 -180°; C6-S7-C8-F9 -68°; C16-C17-N18-O19 55°; C17-N18-O19-H46 125°", "energy_above_the_lowest_kcal_per_mol": 0.20}
{"conformer": "3", "shape": "C1-C2-C4-C5 -44°; C5-C6-S7-C8 -154°; C6-S7-C8-F9 64°; C16-C17-N18-O19 162°; C17-N18-O19-H46 120°", "energy_above_the_lowest_kcal_per_mol": 0.43}
{"conformer": "4", "shape": "C1-C2-C4-C5 50°; C5-C6-S7-C8 -180°; C6-S7-C8-F9 -76°; C16-C17-N18-O19 54°; C17-N18-O19-H46 125°", "energy_above_the_lowest_kcal_per_mol": 0.61}
{"conformer": "5", "shape": "C1-C2-C4-C5 -78°; C5-C6-S7-C8 -180°; C6-S7-C8-F9 -76°; C16-C17-N18-O19 56°; C17-N18-O19-H46 124°", "energy_above_the_lowest_kcal_per_mol": 0.88}

### CC(C)[C@@H]1C[C@@H](S[C@]2(F)CCCCNC2)C[C@H]1NO

{"conformer": "1", "shape": "C1-C2-C4-C5 -180°; C5-C6-S7-C8 -69°; C6-S7-C8-F9 76°; C16-C17-N18-O19 -73°; C17-N18-O19-H46 125°", "energy_above_the_lowest_kcal_per_mol": 0.00}
{"conformer": "2", "shape": "C1-C2-C4-C5 56°; C5-C6-S7-C8 -87°; C6-S7-C8-F9 -58°; C16-C17-N18-O19 72°; C17-N18-O19-H46 -127°", "energy_above_the_lowest_kcal_per_mol": 0.22}
{"conformer": "3", "shape": "C1-C2-C4-C5 66°; C5-C6-S7-C8 -65°; C6-S7-C8-F9 84°; C16-C17-N18-O19 -56°; C17-N18-O19-H46 -128°", "energy_above_the_lowest_kcal_per_mol": 1.30}
{"conformer": "4", "shape": "C1-C2-C4-C5 -59°; C5-C6-S7-C8 177°; C6-S7-C8-F9 -68°; C16-C17-N18-O19 -58°; C17-N18-O19-H46 -128°", "energy_above_the_lowest_kcal_per_mol": 2.30}
{"conformer": "5", "shape": "C1-C2-C4-C5 55°; C5-C6-S7-C8 -66°; C6-S7-C8-F9 75°; C16-C17-N18-O19 72°; C17-N18-O19-H46 -125°", "energy_above_the_lowest_kcal_per_mol": 2.85}

### CC(C)[C@@H]1C[C@@H](SCn2ccnc2)[C@@H]2SCCC[C@H]2S[C@H]1NN

{"conformer": "1", "shape": "C1-C2-C4-C5 57°; C5-C6-S7-C8 51°; C6-S7-C8-N9 61°; S7-C8-N9-C10 59°; S20-C21-N22-N23 -67°; C6 on C14 equatorial; S20 on C19 equatorial", "energy_above_the_lowest_kcal_per_mol": 0.00}
{"conformer": "2", "shape": "C1-C2-C4-C5 -52°; C5-C6-S7-C8 53°; C6-S7-C8-N9 61°; S7-C8-N9-C10 -119°; S20-C21-N22-N23 -69°; C6 on C14 equatorial; S20 on C19 equatorial", "energy_above_the_lowest_kcal_per_mol": 1.08}
{"conformer": "3", "shape": "C1-C2-C4-C5 -70°; C5-C6-S7-C8 73°; C6-S7-C8-N9 -65°; S7-C8-N9-C10 116°; S20-C21-N22-N23 58°; C6 on C14 equatorial; S20 on C19 equatorial", "energy_above_the_lowest_kcal_per_mol": 1.17}
{"conformer": "4", "shape": "C1-C2-C4-C5 -179°; C5-C6-S7-C8 70°; C6-S7-C8-N9 -176°; S7-C8-N9-C10 82°; S20-C21-N22-N23 61°; C6 on C14 equatorial; S20 on C19 equatorial", "energy_above_the_lowest_kcal_per_mol": 5.00}
{"conformer": "5", "shape": "C1-C2-C4-C5 -61°; C5-C6-S7-C8 -61°; C6-S7-C8-N9 -67°; S7-C8-N9-C10 163°; S20-C21-N22-N23 -77°; C6 on C14 equatorial; S20 on C19 equatorial", "energy_above_the_lowest_kcal_per_mol": 5.03}

### CC(C)[C@@H]1C[C@@H](SCn2ccnc2)[C@H]2SCCC[C@H]2S[C@H]1NN

{"conformer": "1", "shape": "C1-C2-C4-C5 -152°; C5-C6-S7-C8 -95°; C6-S7-C8-N9 62°; S7-C8-N9-C10 63°; S20-C21-N22-N23 -61°; C6 on C14 axial; S20 on C19 equatorial", "energy_above_the_lowest_kcal_per_mol": 0.00}
{"conformer": "2", "shape": "C1-C2-C4-C5 -58°; C5-C6-S7-C8 -80°; C6-S7-C8-N9 -57°; S7-C8-N9-C10 -60°; S20-C21-N22-N23 -68°; C6 on C14 equatorial; S20 on C19 axial", "energy_above_the_lowest_kcal_per_mol": 0.24}
{"conformer": "3", "shape": "C1-C2-C4-C5 -151°; C5-C6-S7-C8 -105°; C6-S7-C8-N9 -83°; S7-C8-N9-C10 -75°; S20-C21-N22-N23 -67°; C6 on C14 axial; S20 on C19 equatorial", "energy_above_the_lowest_kcal_per_mol": 1.24}
{"conformer": "4", "shape": "C1-C2-C4-C5 78°; C5-C6-S7-C8 84°; C6-S7-C8-N9 83°; S7-C8-N9-C10 43°; S20-C21-N22-N23 -66°; C6 on C14 equatorial; S20 on C19 axial", "energy_above_the_lowest_kcal_per_mol": 1.31}
{"conformer": "5", "shape": "C1-C2-C4-C5 -156°; C5-C6-S7-C8 70°; C6-S7-C8-N9 -74°; S7-C8-N9-C10 128°; S20-C21-N22-N23 -66°; C6 on C14 equatorial; S20 on C19 axial", "energy_above_the_lowest_kcal_per_mol": 3.06}

### CC(C)[C@@H]1C[C@H](SCn2ccnc2)[C@@H]2SCCC[C@@H]2S[C@@H]1NN

{"conformer": "1", "shape": "C1-C2-C4-C5 68°; C5-C6-S7-C8 -59°; C6-S7-C8-N9 68°; S7-C8-N9-C10 60°; S20-C21-N22-N23 65°; C6 on C14 equatorial; S20 on C19 axial", "energy_above_the_lowest_kcal_per_mol": 0.00}
{"conformer": "2", "shape": "C1-C2-C4-C5 -62°; C5-C6-S7-C8 -179°; C6-S7-C8-N9 -54°; S7-C8-N9-C10 129°; S20-C21-N22-N23 -57°; C6 on C14 equatorial; S20 on C19 axial", "energy_above_the_lowest_kcal_per_mol": 2.10}
{"conformer": "3", "shape": "C1-C2-C4-C5 -65°; C5-C6-S7-C8 -59°; C6-S7-C8-N9 71°; S7-C8-N9-C10 56°; S20-C21-N22-N23 58°; C6 on C14 equatorial; S20 on C19 axial", "energy_above_the_lowest_kcal_per_mol": 2.87}
{"conformer": "4", "shape": "C1-C2-C4-C5 -71°; C5-C6-S7-C8 -178°; C6-S7-C8-N9 -55°; S7-C8-N9-C10 130°; S20-C21-N22-N23 -57°; C6 on C14 equatorial; S20 on C19 axial", "energy_above_the_lowest_kcal_per_mol": 2.92}
{"conformer": "5", "shape": "C1-C2-C4-C5 -154°; C5-C6-S7-C8 170°; C6-S7-C8-N9 -48°; S7-C8-N9-C10 114°; S20-C21-N22-N23 74°; C6 on C14 equatorial; S20 on C19 axial", "energy_above_the_lowest_kcal_per_mol": 3.19}